Calculated proton affinities (gas phase, 298.15 K, machine-learned potential, ±0.019 eV)

Oc1cc(S)[nH]n1:

ion formed	atom	proton affinity (eV)
Oc1cc(S)[nH][nH+]1	N	9.226
Oc1cc([SH2+])[nH]n1	S	7.627
[OH2+]c1cc(S)[nH]n1	O	7.490

Oc1cc[nH]n1:

ion formed	atom	proton affinity (eV)
Oc1cc[nH][nH+]1	N	9.249
[OH2+]c1cc[nH]n1	O	7.558